**Calculated enthalpies of isomers (gas phase, 298.15 K)**

C7H13NO3 (±0.5 kcal/mol)

isomer: ΔH relative to the lowest isomer listed (kcal/mol)
CC[C@@H](N)C(=O)OCC(C)=O: 0.0
O=C(O)[C@@H](NCO)C1CCC1: 16.9
CO[C@@H](N)C(=O)OCC1CC1: 32.2

C12H18F3NO3S2 (±0.3 kcal/mol)

CS(=O)(=O)[C@@]1(CCC(F)(F)F)CS[C@]2(/C=N/O)CCC[C@H]12: 0.0
CS(=O)(=O)[C@@]1(CCC(F)(F)F)CS[C@@]2(/C=N/O)CCC[C@@H]12: 0.9
CS(=O)(=O)[C@@]1(CCC(F)(F)F)CS[C@@]2(/C=N\O)CCC[C@H]12: 10.8
CS(=O)(=O)[C@@]1(CCC(F)(F)F)CS[C@]2(/C=N\O)CCC[C@@H]12: 11.0

C10H16O2 (±0.2 kcal/mol)

C=C[C@@H]1C(=O)OC[C@H]1C(C)(C)C: 0.0
C=C[C@@H]1C(=O)OC[C@@H]1C(C)(C)C: 2.8

C8H11NO2S (±0.2 kcal/mol)

C#C[C@@H](C=C)N/C=C\S(C)(=O)=O: 0.0
C#C[C@@H](C=C)N/C=C/S(C)(=O)=O: 0.8